Calculated bonds broken and formed (isolated molecules, 298.15 K, bond dissociation enthalpies in kJ/mol, from a machine-learned potential, ±2 kJ/mol):

N#Cc1ccc(C=NO)cc1 + O (water) → N#CO + ON=Cc1ccccc1: ΔH 91.1 kJ/mol
  broken: C-C in N#Cc1ccc(C=NO)cc1 559.1, O-H in O (water) 496.4
  formed: C-O in N#CO 491.9, C-H in ON=Cc1ccccc1 472.5